# Reaction thermochemistry (calculated, isolated molecules, 298.15 K, ±0.8 kcal/mol)

{"reaction": "CN(C)CC(O)CC=O + water, O = CN(C)CC(O)CC(O)O", "delta_h_kcal_per_mol": -8.4, "delta_g_kcal_per_mol": 3.8}
{"reaction": "CN(C)CC(O)CC=O + hydrogen, [H][H] = CN(C)CC(O)CCO", "delta_h_kcal_per_mol": -18.0, "delta_g_kcal_per_mol": -8.7}
{"reaction": "CN(C)CC(O)CC=O = CN(C)C=CCC=O + water, O", "delta_h_kcal_per_mol": 8.3, "delta_g_kcal_per_mol": -3.8}
{"reaction": "CN(C)CC(O)CC=O + hydrogen cyanide, C#N = CN(C)CC(O)CC(O)C#N", "delta_h_kcal_per_mol": -15.5, "delta_g_kcal_per_mol": -4.0}
{"reaction": "CN(C)CC(O)CC=O + hydrogen peroxide, OO = CN(C)CC(O)CC(=O)O + water, O", "delta_h_kcal_per_mol": -89.0, "delta_g_kcal_per_mol": -86.9}
{"reaction": "CN(C)CC(O)CC=O + methane, C = CC(O)CC=O + trimethylamine, CN(C)C", "delta_h_kcal_per_mol": 3.9, "delta_g_kcal_per_mol": 2.6}
{"reaction": "CN(C)CC(O)CC=O + hydroxylamine, NO = CN(C)CC(O)CC=NO + water, O", "delta_h_kcal_per_mol": -12.6, "delta_g_kcal_per_mol": -11.2}
{"reaction": "CN(C)CC(O)CC=O + chlorine, ClCl = CN(C)CC(O)C(Cl)C=O + hydrogen chloride, Cl", "delta_h_kcal_per_mol": -27.3, "delta_g_kcal_per_mol": -26.9}
{"reaction": "COC(=O)C(CC=O)Cc1ccc([N+](=O)[O-])cc1 + methanol, CO = COC(=O)C(Cc1ccc([N+](=O)[O-])cc1)CC(O)OC", "delta_h_kcal_per_mol": -10.3, "delta_g_kcal_per_mol": 2.9}
{"reaction": "COC(=O)C(CC=O)Cc1ccc([N+](=O)[O-])cc1 + chlorine, ClCl = COC(=O)C(CC=O)Cc1ccc([N+](=O)[O-])c(Cl)c1 + hydrogen chloride, Cl", "delta_h_kcal_per_mol": -22.0, "delta_g_kcal_per_mol": -21.3}
{"reaction": "COC(=O)C(CC=O)Cc1ccc([N+](=O)[O-])cc1 + methane, C = COC(=O)C(C)CC=O + Cc1ccc([N+](=O)[O-])cc1", "delta_h_kcal_per_mol": 2.5, "delta_g_kcal_per_mol": -1.1}
{"reaction": "COC(=O)C(CC=O)Cc1ccc([N+](=O)[O-])cc1 + hydrogen cyanide, C#N = COC(=O)C(Cc1ccc([N+](=O)[O-])cc1)CC(O)C#N", "delta_h_kcal_per_mol": -13.3, "delta_g_kcal_per_mol": -1.5}
{"reaction": "COC(=O)C(CC=O)Cc1ccc([N+](=O)[O-])cc1 + 3 hydrogen, [H][H] = COC(=O)C(CC=O)Cc1ccc(N)cc1 + 2 water, O", "delta_h_kcal_per_mol": -109.4, "delta_g_kcal_per_mol": -106.4}
{"reaction": "COC(=O)C(CC=O)Cc1ccc([N+](=O)[O-])cc1 + hydrogen, [H][H] = COC(=O)C(CCO)Cc1ccc([N+](=O)[O-])cc1", "delta_h_kcal_per_mol": -16.6, "delta_g_kcal_per_mol": -7.9}
{"reaction": "COC(=O)C(CC=O)Cc1ccc([N+](=O)[O-])cc1 + water, O = COC(=O)C(Cc1ccc([N+](=O)[O-])cc1)CC(O)O", "delta_h_kcal_per_mol": -8.2, "delta_g_kcal_per_mol": 3.8}
{"reaction": "COC(=O)C(CC=O)Cc1ccc([N+](=O)[O-])cc1 + hydroxylamine, NO = COC(=O)C(CC=NO)Cc1ccc([N+](=O)[O-])cc1 + water, O", "delta_h_kcal_per_mol": -12.2, "delta_g_kcal_per_mol": -10.6}